**Computed heats of reaction (gas phase, 298.15 K, ±4 kJ/mol)**

reaction	type	heat of reaction (kJ/mol)	ΔG (kJ/mol)
CC(=O)c1cnc([N+](=O)[O-])cn1 + O[N+](=O)[O-] (nitric acid) = CC(=O)c1cnc([N+](=O)[O-])c([N+](=O)[O-])n1 + O (water)	nitration of the aromatic ring with nitric acid	-75.4	-69.4
CC(=O)c1cnc([N+](=O)[O-])cn1 + C#N (hydrogen cyanide) = CC(O)(C#N)c1cnc([N+](=O)[O-])cn1	addition of hydrogen cyanide to the carbonyl group	-35.3	13.8
CC(=O)c1cnc([N+](=O)[O-])cn1 + [H][H] (hydrogen) = CC(O)c1cnc([N+](=O)[O-])cn1	hydrogenation of the C=O bond	-64.5	-26.3
CC(=O)c1cnc([N+](=O)[O-])cn1 + 3 [H][H] (hydrogen) = CC(=O)c1cnc(N)cn1 + 2 O (water)	reduction of the nitro group with hydrogen	-511.9	-497.7
C#CCC=CC(=C)c1ccc(C#N)cc1 + ClCl (chlorine) = C#CCC=CC(=C)c1ccc(C#N)c(Cl)c1 + Cl (hydrogen chloride)	chlorination of the aromatic ring	-114.4	-111.2
C#CCC=CC(=C)c1ccc(C#N)cc1 + O (water) = C#CCCC(O)C(=C)c1ccc(C#N)cc1	addition of water to the C=C bond	-35.9	13.4
C#CCC=CC(=C)c1ccc(C#N)cc1 + ClCl (chlorine) = C#CCC=CC(=C)c1ccc(C#N)cc1Cl + Cl (hydrogen chloride)	chlorination of the aromatic ring	-117.9	-114.4
C#CCC=CC(=C)c1ccc(C#N)cc1 + O[N+](=O)[O-] (nitric acid) = C#CCC=CC(=C)c1ccc(C#N)c([N+](=O)[O-])c1 + O (water)	nitration of the aromatic ring with nitric acid	-101.8	-93.8